Heats of reaction (calculated, gas phase, 298.15 K, ±0.8 kcal/mol)

| reaction | ΔH (kcal/mol) | Gibbs energy of reaction (kcal/mol) | log10 K |
| --- | --- | --- | --- |
| C#Cc1ccc2c(N)c[nH]c2c1 + chlorine, ClCl = C#Cc1cc2[nH]cc(N)c2cc1Cl + hydrogen chloride, Cl | -28.0 | -27.5 | 20.1 |
| C#Cc1ccc2c(N)c[nH]c2c1 + hydrogen, [H][H] = C=Cc1ccc2c(N)c[nH]c2c1 | -40.6 | -31.8 | 23.3 |
| C#Cc1ccc2c(N)c[nH]c2c1 + chlorine, ClCl = C#Cc1cc(Cl)c2c(N)c[nH]c2c1 + hydrogen chloride, Cl | -29.5 | -28.8 | 21.1 |
| C#Cc1ccc2c(N)c[nH]c2c1 + methane, C = acetylene, C#C + Cc1ccc2c(N)c[nH]c2c1 | 8.9 | 8.2 | -6.0 |
| C#Cc1ccc2c(N)c[nH]c2c1 + nitric acid, O[N+](=O)[O-] = C#Cc1cc2[nH]cc(N)c2cc1[N+](=O)[O-] + water, O | -27.0 | -25.4 | 18.6 |
| C#Cc1ccc2c(N)c[nH]c2c1 + nitric acid, O[N+](=O)[O-] = C#Cc1ccc2c(N)c([N+](=O)[O-])[nH]c2c1 + water, O | -35.9 | -33.9 | 24.9 |
| C#Cc1ccc2c(NC(C)=O)c[nH]c2c1 + chlorine, ClCl = C#Cc1cc(Cl)c2c(NC(C)=O)c[nH]c2c1 + hydrogen chloride, Cl | -30.5 | -29.6 | 21.7 |
| C#Cc1ccc2c(NC(C)=O)c[nH]c2c1 + chlorine, ClCl = C#Cc1ccc2c(NC(=O)CCl)c[nH]c2c1 + hydrogen chloride, Cl | -27.2 | -25.9 | 19.0 |
| C#Cc1ccc2c(NC(C)=O)c[nH]c2c1 + water, O = C#Cc1ccc2c(N)c[nH]c2c1 + acetic acid, CC(=O)O | 5.4 | 3.6 | -2.6 |
| C#Cc1ccc2c(NC(C)=O)c[nH]c2c1 + nitric acid, O[N+](=O)[O-] = C#Cc1ccc2c(NC(C)=O)c([N+](=O)[O-])[nH]c2c1 + water, O | -30.1 | -28.2 | 20.6 |
| C#Cc1ccc2c(NC(C)=O)c[nH]c2c1 + chlorine, ClCl = C#Cc1ccc2c(NC(C)=O)c(Cl)[nH]c2c1 + hydrogen chloride, Cl | -25.4 | -24.7 | 18.1 |
| C#Cc1ccc2c(NC(C)=O)c[nH]c2c1 + nitric acid, O[N+](=O)[O-] = C#Cc1ccc2c(NC(C)=O)c[nH]c2c1[N+](=O)[O-] + water, O | -27.9 | -26.1 | 19.1 |
| C#Cc1ccc2c(NC(C)=O)c[nH]c2c1 + methane, C = acetylene, C#C + CC(=O)Nc1c[nH]c2cc(C)ccc12 | 8.6 | 7.9 | -5.8 |
| C#Cc1ccc2c(NC(C)=O)c[nH]c2c1 + hydrogen, [H][H] = C=Cc1ccc2c(NC(C)=O)c[nH]c2c1 | -40.7 | -31.9 | 23.4 |
| C#Cc1ccc2c(O)c[nH]c2c1 + chlorine, ClCl = C#Cc1ccc2c(O)c(Cl)[nH]c2c1 + hydrogen chloride, Cl | -28.1 | -27.6 | 20.3 |
| C#Cc1ccc2c(O)c[nH]c2c1 + nitric acid, O[N+](=O)[O-] = C#Cc1ccc2c(O)c[nH]c2c1[N+](=O)[O-] + water, O | -28.6 | -25.9 | 19.0 |
| C#Cc1ccc2c(O)c[nH]c2c1 + methane, C = acetylene, C#C + Cc1ccc2c(O)c[nH]c2c1 | 8.7 | 8.0 | -5.9 |
| C#Cc1ccc2c(O)c[nH]c2c1 + hydrogen, [H][H] = C=Cc1ccc2c(O)c[nH]c2c1 | -40.7 | -31.8 | 23.3 |
| C#Cc1ccc2c(O)c[nH]c2c1 + chlorine, ClCl = C#Cc1cc(Cl)c2c(O)c[nH]c2c1 + hydrogen chloride, Cl | -30.9 | -29.3 | 21.5 |
| C#Cc1ccc2c(O)c[nH]c2c1 + nitric acid, O[N+](=O)[O-] = C#Cc1cc([N+](=O)[O-])c2c(O)c[nH]c2c1 + water, O | -32.9 | -30.1 | 22.0 |